Molecules in contact, computed (isolated molecules, best geometry found, against the relaxed molecules far apart, machine-learned potential, ±0.4 kJ/mol):

pair: binding energy (kJ/mol); closest contact
N#CCCCCl with COC=O: 23; H···O 2.51 Å
NC=O with ClCl: 20; O···Cl 2.64 Å

20
N#CCCCCl and COC=O, binding energy 23 kJ/mol
N -0.5793 1.8622 0.8499
C -1.2985 1.1394 0.3047
C -2.1723 0.1962 -0.3941
C -1.4991 -1.1645 -0.5787
C -1.2045 -1.8628 0.7301
Cl -2.7180 -2.2561 1.6072
H -3.0917 0.0902 0.1807
H -2.4309 0.6279 -1.3597
H -2.1489 -1.7912 -1.1881
H -0.5513 -1.0371 -1.1013
H -0.6878 -2.8018 0.5649
H -0.6093 -1.2417 1.3917
C 2.5097 1.7766 -0.8215
O 2.7819 1.3122 0.5084
C 2.2506 0.1354 0.8078
O 1.6190 -0.5646 0.0587
H 2.8310 1.0369 -1.5496
H 1.4458 1.9669 -0.9279
H 3.0748 2.6942 -0.9288
H 2.4787 -0.1184 1.8457

8
NC=O and ClCl, binding energy 20 kJ/mol
N -1.0279 0.1896 -0.5659
C -0.6942 0.9886 0.4673
O 0.3309 0.8935 1.1139
H -0.3987 -0.5424 -0.8454
H -1.8864 0.3243 -1.0627
H -1.4485 1.7559 0.6842
Cl 1.9686 -1.0529 0.4007
Cl 3.1563 -2.5566 -0.1922